Bond strengths (computed, isolated molecules, 298.15 K, some bonds left out, ±0.5 kcal/mol)

NNc1ccccn1:

bond: radicals formed; bond dissociation enthalpy (kcal/mol)
C-H: NNc1cc[c]cn1 + [H]; 114.6
C-H: NNc1[c]cccn1 + [H]; 113.1
C-H: NNc1c[c]ccn1 + [H]; 112.1
C-H: NNc1ccc[c]n1 + [H]; 107.7
C-N: [NH]N + [c]1ccccn1; 85.3
N-H: [NH]Nc1ccccn1 + [H]; 80.3
N-H: N[N]c1ccccn1 + [H]; 74.2
N-N: [NH2] + [NH]c1ccccn1; 58.6

NNc1cccnn1:

C-H: NNc1c[c]cnn1 + [H]; 111.6
C-H: NNc1[c]ccnn1 + [H]; 110.8
C-H: NNc1cc[c]nn1 + [H]; 109.4
C-N: [NH]N + [c]1cccnn1; 86.3
N-H: [NH]Nc1cccnn1 + [H]; 80.5
N-H: N[N]c1cccnn1 + [H]; 74.2
N-N: [NH2] + [NH]c1cccnn1; 59.7

NNc1ccco1:

C-H: NNc1cc[c]o1 + [H]; 120.7
C-H: NNc1[c]cco1 + [H]; 120.6
C-H: NNc1c[c]co1 + [H]; 119.6
C-N: [NH]N + [c]1ccco1; 91.2
N-H: [NH]Nc1ccco1 + [H]; 81.9
N-H: N[N]c1ccco1 + [H]; 69.6
N-N: [NH2] + [NH]c1ccco1; 42.1

NNc1ccn[nH]1:

C-H: NNc1[c]cn[nH]1 + [H]; 120.8
C-H: NNc1c[c]n[nH]1 + [H]; 116.6
N-H: NNC1=CC=N[N]1 + [H]; 91.1
C-N: [NH]N + [c]1ccn[nH]1; 89.2
N-H: [NH]Nc1ccn[nH]1 + [H]; 79.9
N-H: N[N]c1ccn[nH]1 + [H]; 73.0
N-N: [NH2] + [NH]c1ccn[nH]1; 47.8

NNc1ccnc(CCO)n1:

C-H: NNc1[c]cnc(CCO)n1 + [H]; 114.8
C-H: NNc1c[c]nc(CCO)n1 + [H]; 108.1
O-H: NNc1ccnc(CC[O])n1 + [H]; 108.0
C-C: NNc1ccn[c]n1 + [CH2]CO; 104.7
C-O: [CH2]Cc1nccc(NN)n1 + [OH]; 98.0
C-H: NNc1ccnc(C[CH]O)n1 + [H]; 94.8
C-H: NNc1ccnc([CH]CO)n1 + [H]; 91.4
C-N: [NH]N + OCCc1n[c]ccn1; 87.9
N-H: [NH]Nc1ccnc(CCO)n1 + [H]; 82.2
C-C: [CH2]c1nccc(NN)n1 + [CH2]O; 80.5
N-H: N[N]c1ccnc(CCO)n1 + [H]; 76.2
N-N: [NH2] + [NH]c1ccnc(CCO)n1; 64.6

NNc1ccncn1:

C-H: NNc1[c]cncn1 + [H]; 114.1
C-H: NNc1ccn[c]n1 + [H]; 108.2
C-H: NNc1c[c]ncn1 + [H]; 107.6
C-N: [NH]N + [c]1ccncn1; 87.5
N-H: [NH]Nc1ccncn1 + [H]; 81.6
N-H: N[N]c1ccncn1 + [H]; 75.9
N-N: [NH2] + [NH]c1ccncn1; 63.7

NNc1ccnn1C(=O)OC1CCC(C(=O)O)C1:

C-H: NNc1[c]cnn1C(=O)OC1CCC(C(=O)O)C1 + [H]; 120.9
C-H: NNc1c[c]nn1C(=O)OC1CCC(C(=O)O)C1 + [H]; 116.0
O-H: NNc1ccnn1C(=O)OC1CCC(C([O])=O)C1 + [H]; 109.5
C-O: NNc1ccnn1C(=O)OC1CCC([C]=O)C1 + [OH]; 109.4
C-O: NNc1ccnn1[C]=O + [O]C1CCC(C(=O)O)C1; 102.4
C-H: NNc1ccnn1C(=O)O[C]1CCC(C(=O)O)C1 + [H]; 100.0
C-H: NNc1ccnn1C(=O)OC1[CH]CC(C(=O)O)C1 + [H]; 99.6
C-H: NNc1ccnn1C(=O)OC1[CH]C(C(=O)O)CC1 + [H]; 98.0
C-H: NNc1ccnn1C(=O)OC1C[CH]C(C(=O)O)C1 + [H]; 97.6
C-N: [NH]N + O=C(O)C1CCC(OC(=O)n2[c]ccn2)C1; 93.5
C-C: NNc1ccnn1C(=O)OC1C[CH]CC1 + O=[C]O; 90.1
C-H: NNc1ccnn1C(=O)OC1CC[C](C(=O)O)C1 + [H]; 89.5
C-N: NNC1=CC=N[N]1 + O=[C]OC1CCC(C(=O)O)C1; 85.7
N-H: [NH]Nc1ccnn1C(=O)OC1CCC(C(=O)O)C1 + [H]; 82.3
N-H: N[N]c1ccnn1C(=O)OC1CCC(C(=O)O)C1 + [H]; 78.3
N-N: [NH2] + [NH]c1ccnn1C(=O)OC1CCC(C(=O)O)C1; 51.2

NNc1ccno1:

C-H: NNc1[c]cno1 + [H]; 121.8
C-H: NNc1c[c]no1 + [H]; 116.0
C-N: [NH]N + [c]1ccno1; 92.0
N-H: [NH]Nc1ccno1 + [H]; 83.0
N-H: N[N]c1ccno1 + [H]; 73.1
N-N: [NH2] + [NH]c1ccno1; 49.7